Reaction thermochemistry (calculated, gas phase, 298.15 K, ±0.03 eV)

| reaction | type | reaction enthalpy (eV) | ΔG (eV) |
| --- | --- | --- | --- |
| CC(C)CN(C)C(=O)CC(C)(C)C + C = CC + CC(C)CC(=O)N(C)CC(C)C | exchange of groups with methane | 0.166 | 0.096 |
| CC(C)CN(C)C(=O)CC(C)(C)C + ClCl = CC(C)C(Cl)N(C)C(=O)CC(C)(C)C + Cl | chlorination of a saturated carbon | -1.394 | -1.345 |
| CC(C)CN(C)C(=O)CC(C)(C)C + ClCl = CC(C)CN(CCl)C(=O)CC(C)(C)C + Cl | chlorination of a saturated carbon | -1.366 | -1.330 |
| CC(C)CN(C)C(=O)CC(C)(C)C + O = CC(C)(C)CC(=O)O + CNCC(C)C | hydrolysis of the C(=O)-N bond | 0.249 | 0.154 |
| CC(C)CN(C)C(=O)CC(C)(C)C + C = CC(C)C + CN(C)C(=O)CC(C)(C)C | exchange of groups with methane | 0.218 | 0.107 |
| CC(=O)OCN=C=N + C = CC + N=C=NCOC=O | exchange of groups with methane | 0.480 | 0.471 |
| CC(=O)OCN=C=N + O = CC(=O)O + N=C=NCO | hydrolysis of the C(=O)-O bond | 0.149 | 0.067 |
| CC(=O)OCN=C=N + ClCl = N=C=NCOC(=O)CCl + Cl | chlorination of a saturated carbon | -0.957 | -0.918 |
| CC(=O)OCN=C=N + ClCl = CC(=O)OC(Cl)N=C=N + Cl | chlorination of a saturated carbon | -1.189 | -1.174 |
| C1CSc2nsnc2C1 + OO = O=S1CCCc2nsnc21 + O | oxidation of the sulfur atom with hydrogen peroxide | -1.977 | -1.917 |
| C1CSc2nsnc2C1 + ClCl = ClC1CCSc2nsnc21 + Cl | chlorination of a saturated carbon | -1.236 | -1.209 |
| C1CSc2nsnc2C1 + ClCl = ClC1CCc2nsnc2S1 + Cl | chlorination of a saturated carbon | -1.230 | -1.195 |
| CN(C)C1CCCC(CO)C1 + ClCl = CN(CCl)C1CCCC(CO)C1 + Cl | chlorination of a saturated carbon | -1.523 | -1.507 |
| CN(C)C1CCCC(CO)C1 + C = CC1CCCC(N(C)C)C1 + CO | exchange of groups with methane | 0.238 | 0.149 |
| CN(C)C1CCCC(CO)C1 + ClCl = CN(C)C1CC(Cl)CC(CO)C1 + Cl | chlorination of a saturated carbon | -1.365 | -1.344 |
| CN(C)C1CCCC(CO)C1 = CN(C)C1CCCC(C=O)C1 + [H][H] | loss of hydrogen from the alcohol | 0.726 | 0.348 |
| CN(C)C1CCCC(CO)C1 = C=C1CCCC(N(C)C)C1 + O | loss of water | 0.287 | -0.200 |
| O=C(Cc1ccccc1)NCF + O[N+](=O)[O-] = O=C(Cc1ccc([N+](=O)[O-])cc1)NCF + O | nitration of the aromatic ring with nitric acid | -1.229 | -1.163 |
| O=C(Cc1ccccc1)NCF + ClCl = O=C(NCF)C(Cl)c1ccccc1 + Cl | chlorination of a saturated carbon | -1.139 | -1.105 |
| O=C(Cc1ccccc1)NCF + O = NCF + O=C(O)Cc1ccccc1 | hydrolysis of the C(=O)-N bond | 0.118 | 0.060 |
| O=C(Cc1ccccc1)NCF + ClCl = O=C(Cc1ccccc1)NC(F)Cl + Cl | chlorination of a saturated carbon | -1.278 | -1.248 |
| O=C(Cc1ccccc1)NCF + ClCl = O=C(Cc1ccc(Cl)cc1)NCF + Cl | chlorination of the aromatic ring | -1.258 | -1.230 |
| O=C(Cc1ccccc1)NCF + C = CC(=O)NCF + Cc1ccccc1 | exchange of groups with methane | 0.134 | -0.023 |
| O=C(Cc1ccccc1)NCF + C = CCc1ccccc1 + O=CNCF | exchange of groups with methane | 0.423 | 0.317 |
| O=C(Cc1ccccc1)NCF + ClCl = O=C(Cc1cccc(Cl)c1)NCF + Cl | chlorination of the aromatic ring | -1.257 | -1.226 |
| C=CC(CC)OC(C)=N + Cl = CCC(OC(C)=N)C(C)Cl | addition of hydrogen chloride to the C=C bond | -0.788 | -0.305 |
| C=CC(CC)OC(C)=N + O = CCC(OC(C)=N)C(C)O | addition of water to the C=C bond | -0.598 | -0.055 |
| C=CC(CC)OC(C)=N + Cl = CCC(CCCl)OC(C)=N | addition of hydrogen chloride to the C=C bond | -0.673 | -0.213 |
| C=CC(CC)OC(C)=N + C = C=CC(CC)OC=N + CC | exchange of groups with methane | 0.377 | 0.355 |
| C=CC(CC)OC(C)=N + BrBr = CCC(OC(C)=N)C(Br)CBr | addition of bromine to the C=C bond | -1.264 | -0.746 |
| C=CC(CC)OC(C)=N + Br = CCC(OC(C)=N)C(C)Br | addition of hydrogen bromide to the C=C bond | -0.873 | -0.389 |
| C=CC(CC)OC(C)=N + ClCl = C=CC(CCCl)OC(C)=N + Cl | chlorination of a saturated carbon | -1.241 | -1.200 |
| C=CC(CC)OC(C)=N + [H][H] = C=CC(CC)OC(C)N | hydrogenation of the C=N bond | -0.580 | -0.195 |
| CC(=O)N1CCN(F)CC1 + ClCl = CC(=O)N1CCN(F)CC1Cl + Cl | chlorination of a saturated carbon | -1.326 | -1.297 |
| CC(=O)N1CCN(F)CC1 + C = CC + O=CN1CCN(F)CC1 | exchange of groups with methane | 0.293 | 0.256 |
| CC(=O)N1CCN(F)CC1 + ClCl = O=C(CCl)N1CCN(F)CC1 + Cl | chlorination of a saturated carbon | -1.064 | -1.038 |
| OCc1cnnnc1 + O[N+](=O)[O-] = O=[N+]([O-])c1nnncc1CO + O | nitration of the aromatic ring with nitric acid | -1.045 | -0.952 |
| OCc1cnnnc1 + C = CO + Cc1cnnnc1 | exchange of groups with methane | 0.135 | 0.039 |
| OCc1cnnnc1 + ClCl = OC(Cl)c1cnnnc1 + Cl | chlorination of a saturated carbon | -1.358 | -1.315 |
| OCc1cnnnc1 + ClCl = OCc1cnnnc1Cl + Cl | chlorination of the aromatic ring | -1.323 | -1.284 |
| OCc1cnnnc1 = O=Cc1cnnnc1 + [H][H] | loss of hydrogen from the alcohol | 0.790 | 0.430 |